# Conformers, calculated (isolated molecules, atoms numbered as in the SMILES, hydrogens last, ±0.4 kJ/mol)

## CC(=O)c1oc(C(F)(F)F)cc1CCO

conformer  shape                                                                                                                             ΔE (kJ/mol)
1          C1-C2-C4-O5 7°; O5-C6-C7-F8 -60°; C11-C12-C13-C14 93°; C12-C13-C14-O15 57°; C13-C14-O15-H24 37°; hydrogen bond O15-H···O3 2.02 Å  0.0
2          C1-C2-C4-O5 4°; O5-C6-C7-F8 -180°; C11-C12-C13-C14 95°; C12-C13-C14-O15 -62°; C13-C14-O15-H24 173°                                5.7
3          C1-C2-C4-O5 4°; O5-C6-C7-F8 63°; C11-C12-C13-C14 97°; C12-C13-C14-O15 -61°; C13-C14-O15-H24 73°                                   6.3
4          C1-C2-C4-O5 3°; O5-C6-C7-F8 59°; C11-C12-C13-C14 99°; C12-C13-C14-O15 178°; C13-C14-O15-H24 -71°                                  7.0
5          C1-C2-C4-O5 -1°; O5-C6-C7-F8 -61°; C11-C12-C13-C14 11°; C12-C13-C14-O15 -63°; C13-C14-O15-H24 -66°                                9.3

## O=CC(C=O)NC(=O)c1ccccc1

conformer  shape                                                                                      ΔE (kJ/mol)
1          O1-C2-C3-C4 128°; C2-C3-C4-O5 61°; C2-C3-N6-C7 -171°; C3-N6-C7-O8 -5°; N6-C7-C9-C10 -164°  0.0
2          O1-C2-C3-C4 64°; C2-C3-C4-O5 126°; C2-C3-N6-C7 64°; C3-N6-C7-O8 -5°; N6-C7-C9-C10 166°     0.5
3          O1-C2-C3-C4 119°; C2-C3-C4-O5 -101°; C2-C3-N6-C7 -174°; C3-N6-C7-O8 5°; N6-C7-C9-C10 162°  11.5
4          O1-C2-C3-C4 150°; C2-C3-C4-O5 45°; C2-C3-N6-C7 63°; C3-N6-C7-O8 13°; N6-C7-C9-C10 28°      12.1

## C#CCC=C=COC(C)=O

conformer  shape                                                   ΔE (kJ/mol)
1          C2-C3-C4-C5 -126°; C5-C6-O7-C8 179°; C6-O7-C8-C9 179°   0.0
2          C2-C3-C4-C5 126°; C5-C6-O7-C8 -180°; C6-O7-C8-C9 180°   0.0
3          C2-C3-C4-C5 126°; C5-C6-O7-C8 -180°; C6-O7-C8-C9 178°   0.1
4          C2-C3-C4-C5 122°; C5-C6-O7-C8 -179°; C6-O7-C8-C9 -179°  0.1

## OCC/C(O)=C/Oc1ccccc1

conformer  shape                                                                                       ΔE (kJ/mol)
1          H14-O1-C2-C3 51°; O1-C2-C3-C4 -72°; C2-C3-C4-O5 59°; C3-C4-O5-H19 -177°; C4-C6-O7-C8 136°   0.0
2          H14-O1-C2-C3 51°; O1-C2-C3-C4 -72°; C2-C3-C4-O5 58°; C3-C4-O5-H19 -180°; C4-C6-O7-C8 -134°  0.1
3          H14-O1-C2-C3 -59°; O1-C2-C3-C4 63°; C2-C3-C4-O5 67°; C3-C4-O5-H19 -180°; C4-C6-O7-C8 -136°  0.2

## OCC/C(O)=C\Oc1ccccc1

conformer  shape                                                                                                                       ΔE (kJ/mol)
1          H14-O1-C2-C3 -170°; O1-C2-C3-C4 64°; C2-C3-C4-O5 -61°; C3-C4-O5-H19 23°; C4-C6-O7-C8 -127°; hydrogen bond O5-H···O1 1.91 Å  0.0
2          H14-O1-C2-C3 170°; O1-C2-C3-C4 -65°; C2-C3-C4-O5 62°; C3-C4-O5-H19 -24°; C4-C6-O7-C8 -127°; hydrogen bond O5-H···O1 1.92 Å  0.4
3          H14-O1-C2-C3 49°; O1-C2-C3-C4 -71°; C2-C3-C4-O5 63°; C3-C4-O5-H19 -176°; C4-C6-O7-C8 -129°                                  8.6

## O=S(=O)(Nc1ncco1)[C@@H](CO)c1ncns1

conformer  shape                                                                                                                              ΔE (kJ/mol)
1          O1-S2-N4-C5 50°; S2-N4-C5-N6 145°; O1-S2-C10-C11 180°; S2-C10-C11-O12 60°; C10-C11-O12-H24 63°; hydrogen bond O12-H···N14 2.13 Å   0.0
2          O1-S2-N4-C5 12°; S2-N4-C5-N6 62°; O1-S2-C10-C11 -48°; S2-C10-C11-O12 -78°; C10-C11-O12-H24 92°; hydrogen bond O12-H···N6 1.87 Å    11.8
3          O1-S2-N4-C5 146°; S2-N4-C5-N6 -139°; O1-S2-C10-C11 40°; S2-C10-C11-O12 -74°; C10-C11-O12-H24 63°; hydrogen bond O12-H···O1 2.07 Å  12.2
4          O1-S2-N4-C5 57°; S2-N4-C5-N6 12°; O1-S2-C10-C11 81°; S2-C10-C11-O12 77°; C10-C11-O12-H24 -61°; hydrogen bond O12-H···O3 2.09 Å     14.0
5          O1-S2-N4-C5 27°; S2-N4-C5-N6 -136°; O1-S2-C10-C11 57°; S2-C10-C11-O12 -75°; C10-C11-O12-H24 60°; hydrogen bond O12-H···O1 2.10 Å   14.6